**Computed heats of reaction (gas phase, 298.15 K, from a machine-learned potential, ±0.6 kcal/mol)**

reaction	type	reaction enthalpy (kcal/mol)	ΔG (kcal/mol)
CC(=O)OCOCC(C)C + chlorine (ClCl) ⇌ CC(=O)OCOC(Cl)C(C)C + hydrogen chloride (Cl)	chlorination of a saturated carbon	-34.2	-33.3
CC(=O)OCOCC(C)C + chlorine (ClCl) ⇌ CC(=O)OCOCC(C)(C)Cl + hydrogen chloride (Cl)	chlorination of a saturated carbon	-32.8	-32.0
CC(=O)OCOCC(C)C + water (O) ⇌ acetic acid (CC(=O)O) + CC(C)COCO	hydrolysis of the C(=O)-O bond	0.8	-0.9
CC(=O)OCOCC(C)C + methane (C) ⇌ propane (CCC) + CCOCOC(C)=O	exchange of groups with methane	4.0	1.9
CC(=O)OCOCC(N)=O + chlorine (ClCl) ⇌ CC(=O)OC(Cl)OCC(N)=O + hydrogen chloride (Cl)	chlorination of a saturated carbon	-31.0	-29.7
CC(=O)OCOCC(N)=O + methane (C) ⇌ CCOCOC(C)=O + formamide (NC=O)	exchange of groups with methane	8.0	5.5
CC(=O)OCOCC(N)=O + methane (C) ⇌ ethane (CC) + NC(=O)COCOC=O	exchange of groups with methane	10.6	11.1
CC(=O)OCOCC(N)=O + water (O) ⇌ CC(=O)OCOCC(=O)O + ammonia (N)	hydrolysis of the C(=O)-N bond	3.0	4.0
CC(=O)OCOCC(N)=O + chlorine (ClCl) ⇌ CC(=O)OCOC(Cl)C(N)=O + hydrogen chloride (Cl)	chlorination of a saturated carbon	-27.9	-26.6
CC(=O)OCOCC(N)=O + water (O) ⇌ acetic acid (CC(=O)O) + NC(=O)COCO	hydrolysis of the C(=O)-O bond	1.2	-0.5
CC(=O)OCOCC1CC1 + methane (C) ⇌ methylcyclopropane (CC1CC1) + COCOC(C)=O	exchange of groups with methane	6.0	3.4
CC(=O)OCOCC1CC1 + hydrogen ([H][H]) ⇌ CCCCOCOC(C)=O	opening of the three-membered ring with hydrogen	-36.0	-28.1
CC(=O)OCOCC1CC1 + chlorine (ClCl) ⇌ CC(=O)OCOCC1(Cl)CC1 + hydrogen chloride (Cl)	chlorination of a saturated carbon	-29.2	-28.4
CC(=O)OCOCC1CC1 + water (O) ⇌ acetic acid (CC(=O)O) + OCOCC1CC1	hydrolysis of the C(=O)-O bond	0.9	-0.6
CC(=O)OCOCC1CC1 + methane (C) ⇌ ethane (CC) + O=COCOCC1CC1	exchange of groups with methane	10.3	9.9
CC(=O)OCOCC1CC1 + hydrogen ([H][H]) ⇌ CC(=O)OCOCC(C)C	opening of the three-membered ring with hydrogen	-38.0	-29.9
CC(=O)OCOCC1CC1 + chlorine (ClCl) ⇌ CC(=O)OC(Cl)OCC1CC1 + hydrogen chloride (Cl)	chlorination of a saturated carbon	-31.6	-30.9
CC(=O)OCOCC=O + methanol (CO) ⇌ COC(O)COCOC(C)=O	addition of methanol to the carbonyl group	-14.0	-1.8
CC(=O)OCOCC=O + methane (C) ⇌ formaldehyde (C=O) + CCOCOC(C)=O	exchange of groups with methane	7.9	5.6
CC(=O)OCOCC=O + hydroxylamine (NO) ⇌ CC(=O)OCOCC=NO + water (O)	oxime formation	-13.2	-12.1
CC(=O)OCOCC=O + chlorine (ClCl) ⇌ O=CCOCOC(=O)CCl + hydrogen chloride (Cl)	chlorination of a saturated carbon	-22.3	-22.0
CC(=O)OCOCC=O + hydrogen peroxide (OO) ⇌ CC(=O)OCOCC(=O)O + water (O)	oxidation of the C(=O)-H group with hydrogen peroxide	-88.4	-87.1
CC(=O)OCOCC=O + water (O) ⇌ CC(=O)OCOCC(O)O	hydration of the carbonyl group	-8.4	2.2
CC(=O)OCOCC=O + methane (C) ⇌ acetaldehyde (CC=O) + COCOC(C)=O	exchange of groups with methane	3.3	-0.4
CC(=O)OCOCC=O + water (O) ⇌ acetic acid (CC(=O)O) + O=CCOCO	hydrolysis of the C(=O)-O bond	0.7	-1.1
CC(=O)OCOCCN + chlorine (ClCl) ⇌ CC(=O)OCOCC(N)Cl + hydrogen chloride (Cl)	chlorination of a saturated carbon	-32.2	-32.4
CC(=O)OCOCCN + methane (C) ⇌ ethylamine (CCN) + COCOC(C)=O	exchange of groups with methane	7.5	4.1
CC(=O)OCOCCN + methane (C) ⇌ CCOCOC(C)=O + methylamine (CN)	exchange of groups with methane	5.7	2.7
CC(=O)OCOCCN + water (O) ⇌ acetic acid (CC(=O)O) + NCCOCO	hydrolysis of the C(=O)-O bond	0.3	-1.0
CC(=O)OCOCCN + chlorine (ClCl) ⇌ CC(=O)OCOC(Cl)CN + hydrogen chloride (Cl)	chlorination of a saturated carbon	-32.1	-31.8
CC(=O)OCOCCO + chlorine (ClCl) ⇌ CC(=O)OCOC(Cl)CO + hydrogen chloride (Cl)	chlorination of a saturated carbon	-31.8	-31.8
CC(=O)OCOCCO + methane (C) ⇌ CCOCOC(C)=O + methanol (CO)	exchange of groups with methane	6.8	3.9
CC(=O)OCOCCO ⇌ CC(=O)OCOCC=O + hydrogen ([H][H])	loss of hydrogen from the alcohol	20.5	12.0
CC(=O)OCOCCO + chlorine (ClCl) ⇌ CC(=O)OC(Cl)OCCO + hydrogen chloride (Cl)	chlorination of a saturated carbon	-31.4	-30.6
CC(=O)OCOCCO + methane (C) ⇌ ethane (CC) + O=COCOCCO	exchange of groups with methane	11.2	10.1
CC(=O)OCOCCO ⇌ C=COCOC(C)=O + water (O)	loss of water	8.0	-3.5
CC(=O)OCOCCO + water (O) ⇌ acetic acid (CC(=O)O) + OCCOCO	hydrolysis of the C(=O)-O bond	1.0	-0.4